**Reaction enthalpies from bond strengths (computed, gas phase, 298.15 K, bond dissociation enthalpies in kcal/mol, ±0.5 kcal/mol)**

C#CCOC(=O)C(C)N + chloromethane (CCl) -> CCOC(=O)C(C)N + chloroacetylene (C#CCl); broken C-C in C#CCOC(=O)C(C)N 121.1, C-Cl in chloromethane (CCl) 83.6; formed C-C in CCOC(=O)C(C)N 90.3, C-Cl in chloroacetylene (C#CCl) 109.6; ΔH 204.7 - 199.9 = 4.8 kcal/mol

N=C(CS)C(F)F + chlorine (ClCl) -> hydrogen chloride (Cl) + N=C(C(F)F)C(S)Cl; broken H-C in N=C(CS)C(F)F 85.7, Cl-Cl in chlorine (ClCl) 57.8; formed H-Cl in hydrogen chloride (Cl) 103.0, C-Cl in N=C(C(F)F)C(S)Cl 64.6; ΔH 143.5 - 167.6 = -24.1 kcal/mol